Computed electron affinities of radicals (isolated molecules, 298.15 K, ±0.02 eV):

radical,anion,electron affinity (eV)
C1CN=N[N]1,C1C[N-]N=N1,1.962
C1CC1C1CN=N[N]1,C1CC1C1CN=N[N-]1,2.166
[O]CCC1CCN=N1,[O-]CCC1CCN=N1,2.227
C#CC1CN=N[N]1,C#CC1CN=N[N-]1,2.375
[O]B(O)C1CCN=N1,[O-]B(O)C1CCN=N1,3.429
[C]#CC1CN=NN1,[C-]#CC1CN=NN1,3.453